**Calculated isomers of C3H7NO2S (gas phase, 298.15 K, ±0.17 kcal/mol)**

isomer	enthalpy above the lowest of these (kcal/mol)
CSC/C(O)=N/O	0.0
CSC/C(O)=N\O	4.0